**Bond lengths and angles (computed, gas phase, atoms numbered as in the SMILES, hydrogens last)**

**CC(=O)NCNC(=O)NCF**

bond	length (Å)
C1-C2	1.505
C2=O3	1.222
C2-N4	1.362
N4-C5	1.445
C5-N6	1.446
N6-C7	1.373
C7=O8	1.216
C7-N9	1.381
N9-C10	1.410
C10-F11	1.393

angle	value (degrees)
C1-C2-O3	122.4
C1-C2-N4	116.3
O3-C2-N4	121.3
C2-N4-C5	118.5
N4-C5-N6	113.7
C5-N6-C7	116.5
N6-C7-O8	122.9
N6-C7-N9	114.4
O8-C7-N9	122.6
C7-N9-C10	120.2
N9-C10-F11	111.4

**C=C(C)/C=N\OC(=O)Cc1cccs1**

bond	length (Å)
C1=C2	1.342
C2-C3	1.500
C2-C4	1.469
C4=N5	1.281
N5-O6	1.417
O6-C7	1.364
C7=O8	1.193
C7-C9	1.517
C9-C10	1.496
C10:C11	1.366
C11:C12	1.423
C12:C13	1.364
C13:S14	1.713
S14:C10	1.721

angle	value (degrees)
C1-C2-C3	121.3
C1-C2-C4	115.3
C3-C2-C4	123.3
C2-C4-N5	133.6
C4-N5-O6	111.4
N5-O6-C7	112.0
O6-C7-O8	125.6
O6-C7-C9	109.4
O8-C7-C9	125.0
C7-C9-C10	115.0
C9-C10-C11	127.8
C9-C10-S14	121.3
C11-C10-S14	110.8
C10-C11-C12	113.1

**OCC/C=C/CBr**

bond	length (Å)
O1-C2	1.414
C2-C3	1.527
C3-C4	1.494
C4=C5	1.335
C5-C6	1.482
C6-Br7	1.963

angle	value (degrees)
O1-C2-C3	112.1
C2-C3-C4	110.5
C3-C4-C5	124.1
C4-C5-C6	123.1
C5-C6-Br7	109.8

**OCC/C=C\CBr**

bond	length (Å)
O1-C2	1.413
C2-C3	1.527
C3-C4	1.498
C4=C5	1.338
C5-C6	1.484
C6-Br7	1.963

angle	value (degrees)
O1-C2-C3	112.1
C2-C3-C4	111.3
C3-C4-C5	127.2
C4-C5-C6	125.6
C5-C6-Br7	109.3

**CC(C)CC(O)(O)[C@H]1CO1**

bond	length (Å)
C1-C2	1.524
C2-C3	1.526
C2-C4	1.530
C4-C5	1.523
C5-O6	1.416
C5-O7	1.397
C5-C8	1.514
C8-C9	1.457
C9-O10	1.435
O10-C8	1.428

angle	value (degrees)
C1-C2-C3	109.7
C1-C2-C4	113.4
C3-C2-C4	108.8
C2-C4-C5	118.5
C4-C5-O6	109.7
C4-C5-O7	109.5
C4-C5-C8	113.1
O6-C5-O7	110.2
O6-C5-C8	103.8
O7-C5-C8	110.5
C5-C8-C9	121.2
C5-C8-O10	114.1
C9-C8-O10	59.7
C8-C9-O10	59.2

**CCO[C@]12CCCC[C@H]1NOC2**

bond	length (Å)
C1-C2	1.518
C2-O3	1.419
O3-C4	1.433
C4-C5	1.524
C5-C6	1.526
C6-C7	1.523
C7-C8	1.522
C8-C9	1.521
C9-N10	1.458
N10-O11	1.445
O11-C12	1.439
C9-C4	1.538
C12-C4	1.531

angle	value (degrees)
C1-C2-O3	115.6
C2-O3-C4	119.2
O3-C4-C5	112.7
O3-C4-C9	103.5
O3-C4-C12	110.0
C5-C4-C9	113.8
C5-C4-C12	115.8
C9-C4-C12	99.7
C4-C5-C6	113.1
C5-C6-C7	110.9
C6-C7-C8	110.1
C7-C8-C9	111.8
C8-C9-N10	110.1
C8-C9-C4	113.6